## Calculated conformers (gas phase, atoms numbered as in the SMILES, hydrogens last, machine-learned potential, ±0.4 kJ/mol)

### O=C[C@@H]1CC[C@H](NC(=O)[C@@H]2CCCNC2)[C@H](OC(F)(F)F)C1

conformer	shape	relative energy (kJ/mol)
1	O1-C2-C3-C4 160°; C5-C6-N7-C8 83°; C6-N7-C8-O9 3°; N7-C8-C10-C11 -82°; C6-C16-O17-C18 140°; C2 on C3 axial; N7 on C6 equatorial; O17 on C16 axial; C8 on C10 axial; hydrogen bond N14-H···O9 2.29 Å	0.0
2	O1-C2-C3-C4 -171°; C5-C6-N7-C8 156°; C6-N7-C8-O9 -2°; N7-C8-C10-C11 -86°; C6-C16-O17-C18 86°; C2 on C3 axial; N7 on C6 equatorial; O17 on C16 axial; C8 on C10 axial; hydrogen bond N14-H···O9 2.29 Å	7.7
3	O1-C2-C3-C4 -171°; C5-C6-N7-C8 164°; C6-N7-C8-O9 -6°; N7-C8-C10-C11 -171°; C6-C16-O17-C18 85°; C2 on C3 axial; N7 on C6 equatorial; O17 on C16 axial; C8 on C10 axial	13.7
4	O1-C2-C3-C4 -119°; C5-C6-N7-C8 82°; C6-N7-C8-O9 4°; N7-C8-C10-C11 -121°; C6-C16-O17-C18 144°	20.6
5	O1-C2-C3-C4 -4°; C5-C6-N7-C8 70°; C6-N7-C8-O9 -7°; N7-C8-C10-C11 -129°; C6-C16-O17-C18 96°	26.6

### O=Cc1cccc2ccc(Br)cc12

conformer	shape	relative energy (kJ/mol)
1	O1-C2-C3-C4 178°	0.0
2	O1-C2-C3-C4 0°	7.8

### NC[C@@H](O)C(=O)OC[N+](=O)[O-]

conformer	shape	relative energy (kJ/mol)
1	H12-N1-C2-C3 158°; N1-C2-C3-O4 -49°; C2-C3-O4-H17 35°; C2-C3-C5-O6 81°; C3-C5-O7-C8 173°; hydrogen bond N1-H···O11 2.28 Å; hydrogen bond O4-H···N1 2.11 Å	0.0
2	H12-N1-C2-C3 -82°; N1-C2-C3-O4 -49°; C2-C3-O4-H17 33°; C2-C3-C5-O6 -10°; C3-C5-O7-C8 -179°; hydrogen bond O4-H···N1 2.10 Å	6.7
3	H12-N1-C2-C3 -179°; N1-C2-C3-O4 61°; C2-C3-O4-H17 104°; C2-C3-C5-O6 -108°; C3-C5-O7-C8 -172°; hydrogen bond O4-H···O6 2.14 Å	7.9
4	H12-N1-C2-C3 80°; N1-C2-C3-O4 171°; C2-C3-O4-H17 94°; C2-C3-C5-O6 -97°; C3-C5-O7-C8 -173°; hydrogen bond O4-H···O6 2.18 Å	10.0
5	H12-N1-C2-C3 -157°; N1-C2-C3-O4 51°; C2-C3-O4-H17 -34°; C2-C3-C5-O6 85°; C3-C5-O7-C8 172°; hydrogen bond O4-H···N1 2.11 Å	10.6

### N#CC(O)(C#N)CCc1ccccc1

conformer	shape	relative energy (kJ/mol)
1	C2-C3-O4-H15 -69°; C2-C3-C7-C8 50°; C3-C7-C8-C9 59°; C7-C8-C9-C10 -106°	0.0
2	C2-C3-O4-H15 -59°; C2-C3-C7-C8 -180°; C3-C7-C8-C9 -178°; C7-C8-C9-C10 93°	2.3
3	C2-C3-O4-H15 -68°; C2-C3-C7-C8 47°; C3-C7-C8-C9 60°; C7-C8-C9-C10 69°	3.5
4	C2-C3-O4-H15 -58°; C2-C3-C7-C8 -73°; C3-C7-C8-C9 63°; C7-C8-C9-C10 69°	7.1
5	C2-C3-O4-H15 64°; C2-C3-C7-C8 60°; C3-C7-C8-C9 -179°; C7-C8-C9-C10 92°	7.8

### N#C/C=C/C=C\C=C/B(O)O

conformer	shape	relative energy (kJ/mol)
1	C3-C4-C5-C6 179°; C5-C6-C7-C8 -179°; C7-C8-B9-O10 -4°; C8-B9-O10-H18 180°; C8-B9-O11-H19 0°	0.0
2	C3-C4-C5-C6 179°; C5-C6-C7-C8 -179°; C7-C8-B9-O10 179°; C8-B9-O10-H18 -179°; C8-B9-O11-H19 180°	10.6
3	C3-C4-C5-C6 179°; C5-C6-C7-C8 -176°; C7-C8-B9-O10 -134°; C8-B9-O10-H18 3°; C8-B9-O11-H19 5°	13.3
4	C3-C4-C5-C6 -40°; C5-C6-C7-C8 172°; C7-C8-B9-O10 -4°; C8-B9-O10-H18 180°; C8-B9-O11-H19 0°	14.0

### N#C/C=C/C=C\C=C\B(O)O

conformer	shape	relative energy (kJ/mol)
1	C3-C4-C5-C6 -180°; C5-C6-C7-C8 -180°; C7-C8-B9-O10 -180°; C8-B9-O10-H18 0°; C8-B9-O11-H19 180°	0.0
2	C3-C4-C5-C6 180°; C5-C6-C7-C8 -180°; C7-C8-B9-O10 -179°; C8-B9-O10-H18 -180°; C8-B9-O11-H19 1°	3.3
3	C3-C4-C5-C6 -180°; C5-C6-C7-C8 180°; C7-C8-B9-O10 -179°; C8-B9-O10-H18 -180°; C8-B9-O11-H19 -180°	9.0